**Isomers (computed, gas phase, 298.15 K)**

C17H30FN (±1.2 kJ/mol):

{"isomer": "F[C@@H]1CC[C@@H](CC[C@H]2CCC[C@@H]3CCCCN[C@@H]32)C1", "delta_h_relative_to_the_lowest_isomer_listed_kj_per_mol": 16}
{"isomer": "F[C@@H]1CC[C@@H](CC[C@@H]2CCC[C@H]3CCCCN[C@@H]32)C1", "delta_h_relative_to_the_lowest_isomer_listed_kj_per_mol": 7}
{"isomer": "F[C@@H]1CC[C@@H](CC[C@@H]2CCC[C@@H]3CCCCN[C@H]32)C1", "delta_h_relative_to_the_lowest_isomer_listed_kj_per_mol": 3}
{"isomer": "F[C@@H]1CC[C@@H](CC[C@H]2CCC[C@H]3CCCCN[C@H]32)C1", "delta_h_relative_to_the_lowest_isomer_listed_kj_per_mol": 0}

C10H9NO2S (±3 kJ/mol):

{"isomer": "O/N=C(/Cc1cccs1)c1ccco1", "delta_h_relative_to_the_lowest_isomer_listed_kj_per_mol": 249}
{"isomer": "CC(=O)Oc1c[nH]c2cc(S)ccc12", "delta_h_relative_to_the_lowest_isomer_listed_kj_per_mol": 0}

C13H13FO (±1 kJ/mol):

{"isomer": "C=C(C)/C=C\\[C@@H](C=O)c1ccc(F)cc1", "delta_h_relative_to_the_lowest_isomer_listed_kj_per_mol": 15}
{"isomer": "C=C(C)/C=C/[C@@H](C=O)c1ccc(F)cc1", "delta_h_relative_to_the_lowest_isomer_listed_kj_per_mol": 0}